Conformers, calculated (isolated molecules, atoms numbered as in the SMILES, hydrogens last, ±0.1 kcal/mol)

C1C[C@]2(Oc3nnon3)SCSC[C@@H]2CN1:

conformer	shape	relative energy (kcal/mol)
1	C2-C3-O4-C5 -78°; C3-O4-C5-N6 59°; O4 on C3 equatorial; S10 on C3 axial; C13 on C14 equatorial; C2 on C3 equatorial; O4 on C3 axial; C15 on C14 axial	0.00
2	C2-C3-O4-C5 79°; C3-O4-C5-N6 -42°; O4 on C3 equatorial; S10 on C3 axial; C13 on C14 equatorial; C2 on C3 equatorial; O4 on C3 axial; C15 on C14 axial	3.03

C1C[C@]23C[C@H]2CC[C@@H]3CN1:

conformer	shape	relative energy (kcal/mol)
1	C4 on C3 equatorial; C5 on C3 axial; C7 on C8 equatorial	0.00
2	differs in other angles	6.84

C1C[C@]23CC[C@@H]2NCO[C@H]3CN1:

conformer	shape	relative energy (kcal/mol)
1	differs in other angles	0.00
2	differs in other angles	3.82
3	differs in other angles	4.39
4	differs in other angles	4.96

C1C[C@]23CC[C@@H]2NCO[C@@H]3CN1:

conformer	shape	relative energy (kcal/mol)
1	C4 on C3 axial; C6 on C3 equatorial; O9 on C10 axial; C2 on C3 axial; C4 on C3 equatorial; C5 on C6 equatorial; C11 on C10 equatorial	0.00
2	C4 on C3 axial; C6 on C3 equatorial; O9 on C10 axial; C2 on C3 axial; C4 on C3 equatorial; C5 on C6 equatorial; C11 on C10 equatorial	0.90
3	differs in other angles	3.89
4	differs in other angles	6.84
5	differs in other angles	7.34